Calculated bond strengths (gas phase, 298.15 K, ±2 kJ/mol):

O=[N+]([O-])CCCCl:

bond: radicals formed | bond dissociation enthalpy (kJ/mol)
C-N: O=[N+][O-] + [CH2]CCCl | 259.4
C-Cl: [CH2]CC[N+](=O)[O-] + chlorine atom, [Cl] | 355.3
C-C: [CH2]C[N+](=O)[O-] + [CH2]Cl | 375.7
C-C: [CH2][N+](=O)[O-] + [CH2]CCl | 377.6
C-H: O=[N+]([O-])[CH]CCCl + hydrogen atom, [H] | 407.2
C-H: O=[N+]([O-])CC[CH]Cl + hydrogen atom, [H] | 409.9
C-H: O=[N+]([O-])C[CH]CCl + hydrogen atom, [H] | 418.7

O=S(=O)(O)OC1CCCC(O)C1:

O-S: O=[S](=O)O + [O]C1CCCC(O)C1 | 356.6
C-O: [O]S(=O)(=O)O + OC1C[CH]CCC1 | 387.8
O-S: O=[S](=O)OC1CCCC(O)C1 + hydroxyl radical, [OH] | 388.7
C-H: O=S(=O)(O)OC1CCC[C](O)C1 + hydrogen atom, [H] | 394.2
C-O: O=S(=O)(O)OC1C[CH]CCC1 + hydroxyl radical, [OH] | 399.8
C-H: O=S(=O)(O)OC1C[CH]CC(O)C1 + hydrogen atom, [H] | 407.1
C-H: O=S(=O)(O)O[C]1CCCC(O)C1 + hydrogen atom, [H] | 417.4
C-H: O=S(=O)(O)OC1CC[CH]C(O)C1 + hydrogen atom, [H] | 418.0
C-H: O=S(=O)(O)OC1[CH]CCC(O)C1 + hydrogen atom, [H] | 418.3
C-H: O=S(=O)(O)OC1[CH]C(O)CCC1 + hydrogen atom, [H] | 423.1
O-H: [O]C1CCCC(OS(=O)(=O)O)C1 + hydrogen atom, [H] | 445.7
O-H: [O]S(=O)(=O)OC1CCCC(O)C1 + hydrogen atom, [H] | 455.3

C=CC1CCCC(CO)N1:

C-H: C=C[C]1CCCC(CO)N1 + hydrogen atom, [H] | 331.3
C-C: C=CC1CCC[CH]N1 + [CH2]O | 342.4
C-H: C=CC1CCC[C](CO)N1 + hydrogen atom, [H] | 385.6
C-H: C=CC1CCCC([CH]O)N1 + hydrogen atom, [H] | 395.7
C-C: vinyl radical, [CH]=C + OCC1CCC[CH]N1 | 395.7
N-H: C=CC1CCCC(CO)[N]1 + hydrogen atom, [H] | 399.4
C-O: [CH2]C1CCCC(C=C)N1 + hydroxyl radical, [OH] | 401.7
C-H: C=CC1C[CH]CC(CO)N1 + hydrogen atom, [H] | 414.5
C-H: C=CC1CC[CH]C(CO)N1 + hydrogen atom, [H] | 420.0
C-H: C=CC1[CH]CCC(CO)N1 + hydrogen atom, [H] | 422.2
O-H: C=CC1CCCC(C[O])N1 + hydrogen atom, [H] | 441.3
C-H: C=[C]C1CCCC(CO)N1 + hydrogen atom, [H] | 457.8
C-H: [CH]=CC1CCCC(CO)N1 + hydrogen atom, [H] | 465.0

CC(=O)NC1CCCC(C(F)(F)F)C1:

C-C: methyl radical, [CH3] + O=[C]NC1CCCC(C(F)(F)F)C1 | 370.3
C-H: CC(=O)N[C]1CCCC(C(F)(F)F)C1 + hydrogen atom, [H] | 398.5
C-N: CC([NH])=O + FC(F)(F)C1C[CH]CCC1 | 402.7
C-N: acetyl radical, C[C]=O + [NH]C1CCCC(C(F)(F)F)C1 | 405.0
C-H: [CH2]C(=O)NC1CCCC(C(F)(F)F)C1 + hydrogen atom, [H] | 411.9
C-H: CC(=O)NC1C[CH]CC(C(F)(F)F)C1 + hydrogen atom, [H] | 415.4
C-H: CC(=O)NC1[CH]CCC(C(F)(F)F)C1 + hydrogen atom, [H] | 417.5
C-H: CC(=O)NC1CCC[C](C(F)(F)F)C1 + hydrogen atom, [H] | 418.3
C-H: CC(=O)NC1CC[CH]C(C(F)(F)F)C1 + hydrogen atom, [H] | 419.0
C-H: CC(=O)NC1[CH]C(C(F)(F)F)CCC1 + hydrogen atom, [H] | 420.1
C-C: CC(=O)NC1C[CH]CCC1 + F[C](F)F | 421.3
N-H: CC(=O)[N]C1CCCC(C(F)(F)F)C1 + hydrogen atom, [H] | 450.5
C-F: CC(=O)NC1CCCC([C](F)F)C1 + fluorine atom, [F] | 535.1

CO[SiH2][N+](=O)[O-]:

N-Si: CO[SiH2] + O=[N+][O-] | 297.5
Si-H: CO[SiH][N+](=O)[O-] + hydrogen atom, [H] | 392.2
C-O: methyl radical, [CH3] + [O][SiH2][N+](=O)[O-] | 410.8
C-H: [CH2]O[SiH2][N+](=O)[O-] + hydrogen atom, [H] | 413.7
O-Si: methoxy radical, C[O] + O=[N+]([O-])[SiH2] | 498.1

OCC=NCBr:

C-Br: [CH2]N=CCO + bromine atom, [Br] | 243.2
C-N: [N]=CCO + [CH2]Br | 320.2
C-H: O[CH]C=NCBr + hydrogen atom, [H] | 323.6
C-O: hydroxyl radical, [OH] + [CH2]C=NCBr | 350.9
C-H: OCC=N[CH]Br + hydrogen atom, [H] | 366.1
C-C: [CH2]O + [CH]=NCBr | 377.5
C-H: OC[C]=NCBr + hydrogen atom, [H] | 418.0
O-H: [O]CC=NCBr + hydrogen atom, [H] | 454.0

C#Cc1nc(P(C)C[N+](=O)[O-])n[nH]1:

C-N: C#Cc1nc(P([CH2])C)n[nH]1 + O=[N+][O-] | 240.9
C-P: C#Cc1nc([P]C)n[nH]1 + [CH2][N+](=O)[O-] | 298.7
C-P: C#Cc1nc([P]C[N+](=O)[O-])n[nH]1 + methyl radical, [CH3] | 313.4
C-P: C#Cc1n[c]n[nH]1 + C[P]C[N+](=O)[O-] | 395.0
C-H: C#Cc1nc(P(C)[CH][N+](=O)[O-])n[nH]1 + hydrogen atom, [H] | 395.6
C-H: C#Cc1nc(P([CH2])C[N+](=O)[O-])n[nH]1 + hydrogen atom, [H] | 417.8
N-H: C#CC1=NC(P(C)C[N+](=O)[O-])=N[N]1 + hydrogen atom, [H] | 425.9
C-H: [C]#Cc1nc(P(C)C[N+](=O)[O-])n[nH]1 + hydrogen atom, [H] | 554.6
C-C: [C]#C + CP(C[N+](=O)[O-])c1n[c][nH]n1 | 600.5